**Effects of one substituent, calculated (gas phase, 298.15 K, machine-learned potential, ±2 kJ/mol)**

Bond dissociation enthalpy

substituent: molecule | product | bond dissociation enthalpy (kJ/mol)
vinyl: C=CCC(Cl)CC(=O)O | [CH2]C=C + O=C(O)C[CH]Cl | 312
4-pyridyl: O=C(O)CC(Cl)Cc1ccncc1 | O=C(O)C[CH]Cl + [CH2]c1ccncc1 | 325
dimethylphosphino: CP(C)CC(Cl)CC(=O)O | [CH2]P(C)C + O=C(O)C[CH]Cl | 348
carboxy: O=C(O)CC(Cl)CC(=O)O | [CH2]C(=O)O + O=C(O)C[CH]Cl | 352
methyl: CCC(Cl)CC(=O)O | [CH2]C + O=C(O)C[CH]Cl | 371
trifluoromethyl: O=C(O)CC(Cl)CC(F)(F)F | O=C(O)C[CH]Cl + [CH2]C(F)(F)F | 371
H: CC(Cl)CC(=O)O | [CH3] + O=C(O)C[CH]Cl | 374
2-oxopropyl: CC(=O)CCC(Cl)CC(=O)O | [CH2]CC(C)=O + O=C(O)C[CH]Cl | 374
2-hydroxyethyl: O=C(O)CC(Cl)CCCO | O=C(O)C[CH]Cl + [CH2]CCO | 377

Deprotonation enthalpy

substituent: molecule | product | deprotonation enthalpy (kJ/mol)
carboxy: CC(=O)NCC(=O)NCC(=O)O | CC(=O)NCC(=O)[N-]CC(=O)O | 1382
methylsulfonyl: CC(=O)NCC(=O)NCS(C)(=O)=O | CC(=O)NCC(=O)[N-]CS(C)(=O)=O | 1400
cyano: CC(=O)NCC(=O)NCC#N | CC(=O)NCC(=O)[N-]CC#N | 1408
nitro: CC(=O)NCC(=O)NC[N+](=O)[O-] | CC(=O)NCC(=O)[N-]C[N+](=O)[O-] | 1413
4-cyanophenyl: CC(=O)NCC(=O)NCc1ccc(C#N)cc1 | CC(=O)NCC(=O)[N-]Cc1ccc(C#N)cc1 | 1415
carbamoyl: CC(=O)NCC(=O)NCC(N)=O | CC(=O)NCC(=O)[N-]CC(N)=O | 1415
trifluoromethyl: CC(=O)NCC(=O)NCC(F)(F)F | CC(=O)NCC(=O)[N-]CC(F)(F)F | 1418
formyl: CC(=O)NCC(=O)NCC=O | CC(=O)NCC(=O)[N-]CC=O | 1425
bromo: CC(=O)NCC(=O)NCBr | CC(=O)NCC(=O)[N-]CBr | 1428
chloro: CC(=O)NCC(=O)NCCl | CC(=O)NCC(=O)[N-]CCl | 1429
acetyl: CC(=O)CNC(=O)CNC(C)=O | CC(=O)C[N-]C(=O)CNC(C)=O | 1432
fluoro: CC(=O)NCC(=O)NCF | CC(=O)NCC(=O)[N-]CF | 1435
acetoxy: CC(=O)NCC(=O)NCOC(C)=O | CC(=O)NCC(=O)[N-]COC(C)=O | 1435
hydroxy: CC(=O)NCC(=O)NCO | CC(=O)NCC(=O)[N-]CO | 1435
acetamido: CC(=O)NCNC(=O)CNC(C)=O | CC(=O)NC[N-]C(=O)CNC(C)=O | 1438
ethynyl: C#CCNC(=O)CNC(C)=O | C#CC[N-]C(=O)CNC(C)=O | 1438
hydroxymethyl: CC(=O)NCC(=O)NCCO | CC(=O)NCC(=O)[N-]CCO | 1438
methylthio: CSCNC(=O)CNC(C)=O | CSC[N-]C(=O)CNC(C)=O | 1442
mercapto: CC(=O)NCC(=O)NCS | CC(=O)NCC(=O)[N-]CS | 1443
phenyl: CC(=O)NCC(=O)NCc1ccccc1 | CC(=O)NCC(=O)[N-]Cc1ccccc1 | 1445
aminomethyl: CC(=O)NCC(=O)NCCN | CC(=O)NCC(=O)[N-]CCN | 1445
methoxy: COCNC(=O)CNC(C)=O | COC[N-]C(=O)CNC(C)=O | 1447
methoxycarbonyl: COC(=O)CNC(=O)CNC(C)=O | COC(=O)C[N-]C(=O)CNC(C)=O | 1448
vinyl: C=CCNC(=O)CNC(C)=O | C=CC[N-]C(=O)CNC(C)=O | 1452
amino: CC(=O)NCC(=O)NCN | CC(=O)NCC(=O)[N-]CN | 1454
tert-butyl: CC(=O)NCC(=O)NCC(C)(C)C | CC(=O)NCC(=O)[N-]CC(C)(C)C | 1456
dimethylamino: CC(=O)NCC(=O)NCN(C)C | CC(=O)NCC(=O)[N-]CN(C)C | 1457
benzyl: CC(=O)NCC(=O)NCCc1ccccc1 | CC(=O)NCC(=O)[N-]CCc1ccccc1 | 1458
isopropyl: CC(=O)NCC(=O)NCC(C)C | CC(=O)NCC(=O)[N-]CC(C)C | 1459
ethyl: CCCNC(=O)CNC(C)=O | CCC[N-]C(=O)CNC(C)=O | 1460
cyclopropyl: CC(=O)NCC(=O)NCC1CC1 | CC(=O)NCC(=O)[N-]CC1CC1 | 1461
methyl: CCNC(=O)CNC(C)=O | CC[N-]C(=O)CNC(C)=O | 1461
H: CNC(=O)CNC(C)=O | C[N-]C(=O)CNC(C)=O | 1464

Imine formation with methylamine with CN

substituent: molecule | product | reaction enthalpy (kJ/mol)
carboxy: O=C(O)CC(=O)CCc1ccccc1 | CN=C(CCc1ccccc1)CC(=O)O + O | -15
nitro: O=C(CCc1ccccc1)C[N+](=O)[O-] | CN=C(CCc1ccccc1)C[N+](=O)[O-] + O | -12
carboxymethyl: O=C(O)CCC(=O)CCc1ccccc1 | CN=C(CCC(=O)O)CCc1ccccc1 + O | -10
chloro: O=C(CCl)CCc1ccccc1 | CN=C(CCl)CCc1ccccc1 + O | -10
bromo: O=C(CBr)CCc1ccccc1 | CN=C(CBr)CCc1ccccc1 + O | -9
cyano: N#CCC(=O)CCc1ccccc1 | CN=C(CC#N)CCc1ccccc1 + O | -8
trifluoromethyl: O=C(CCc1ccccc1)CC(F)(F)F | CN=C(CCc1ccccc1)CC(F)(F)F + O | -8
acetoxy: CC(=O)OCC(=O)CCc1ccccc1 | CN=C(CCc1ccccc1)COC(C)=O + O | -7
methoxycarbonyl: COC(=O)CC(=O)CCc1ccccc1 | CN=C(CCc1ccccc1)CC(=O)OC + O | -7
hydroxy: O=C(CO)CCc1ccccc1 | CN=C(CO)CCc1ccccc1 + O | -6
carbamoyl: NC(=O)CC(=O)CCc1ccccc1 | CN=C(CCc1ccccc1)CC(N)=O + O | -6
fluoro: O=C(CF)CCc1ccccc1 | CN=C(CF)CCc1ccccc1 + O | -5
methylsulfonyloxy: CS(=O)(=O)OCC(=O)CCc1ccccc1 | CN=C(CCc1ccccc1)COS(C)(=O)=O + O | -4
methylsulfonyl: CS(=O)(=O)CC(=O)CCc1ccccc1 | CN=C(CCc1ccccc1)CS(C)(=O)=O + O | -4
vinyl: C=CCC(=O)CCc1ccccc1 | C=CCC(CCc1ccccc1)=NC + O | -3
dimethoxyphosphoryl: COP(=O)(CC(=O)CCc1ccccc1)OC | CN=C(CCc1ccccc1)CP(=O)(OC)OC + O | -3
mercapto: O=C(CS)CCc1ccccc1 | CN=C(CS)CCc1ccccc1 + O | -2
benzyl: O=C(CCc1ccccc1)CCc1ccccc1 | CN=C(CCc1ccccc1)CCc1ccccc1 + O | -2
acetamido: CC(=O)NCC(=O)CCc1ccccc1 | CN=C(CCc1ccccc1)CNC(C)=O + O | -2
azido: [N-]=[N+]=NCC(=O)CCc1ccccc1 | CN=C(CCc1ccccc1)CN=[N+]=[N-] + O | -1
nitrooxy: O=C(CCc1ccccc1)CO[N+](=O)[O-] | CN=C(CCc1ccccc1)CO[N+](=O)[O-] + O | -1
methoxy: COCC(=O)CCc1ccccc1 | CN=C(CCc1ccccc1)COC + O | -1
hydroxymethyl: O=C(CCO)CCc1ccccc1 | CN=C(CCO)CCc1ccccc1 + O | 0
ethynyl: C#CCC(=O)CCc1ccccc1 | C#CCC(CCc1ccccc1)=NC + O | 0
amino: NCC(=O)CCc1ccccc1 | CN=C(CN)CCc1ccccc1 + O | 0
H: CC(=O)CCc1ccccc1 | CN=C(C)CCc1ccccc1 + O | 1
isopropyl: CC(C)CC(=O)CCc1ccccc1 | CN=C(CCc1ccccc1)CC(C)C + O | 2
dimethylamino: CN(C)CC(=O)CCc1ccccc1 | CN=C(CCc1ccccc1)CN(C)C + O | 4
tert-butyl: CC(C)(C)CC(=O)CCc1ccccc1 | CN=C(CCc1ccccc1)CC(C)(C)C + O | 4
methylthio: CSCC(=O)CCc1ccccc1 | CN=C(CCc1ccccc1)CSC + O | 4
methyl: CCC(=O)CCc1ccccc1 | CCC(CCc1ccccc1)=NC + O | 5
cyclopropyl: O=C(CCc1ccccc1)CC1CC1 | CN=C(CCc1ccccc1)CC1CC1 + O | 5
dimethylphosphoryl: CP(C)(=O)CC(=O)CCc1ccccc1 | CN=C(CCc1ccccc1)CP(C)(C)=O + O | 5
phenyl: O=C(CCc1ccccc1)Cc1ccccc1 | CN=C(CCc1ccccc1)Cc1ccccc1 + O | 5
ethyl: CCCC(=O)CCc1ccccc1 | CCCC(CCc1ccccc1)=NC + O | 5
propargyl: C#CCCC(=O)CCc1ccccc1 | C#CCCC(CCc1ccccc1)=NC + O | 6
aminomethyl: NCCC(=O)CCc1ccccc1 | CN=C(CCN)CCc1ccccc1 + O | 6